Enthalpies of homolysis, computed (isolated molecules, 298.15 K, some bonds left out, machine-learned potential, ±0.02 eV)

**CSCO[N+](=O)[O-]**

{"bond": "C-H", "radicals_formed": "[CH2]SCO[N+](=O)[O-] + [H]", "enthalpy_of_homolysis_ev": 4.143}
{"bond": "C-O", "radicals_formed": "[CH2]SC + [O][N+](=O)[O-]", "enthalpy_of_homolysis_ev": 3.241}
{"bond": "C-S", "radicals_formed": "[CH3] + O=[N+]([O-])OC[S]", "enthalpy_of_homolysis_ev": 3.235}
{"bond": "C-S", "radicals_formed": "C[S] + [CH2]O[N+](=O)[O-]", "enthalpy_of_homolysis_ev": 3.159}
{"bond": "N-O", "radicals_formed": "CSC[O] + O=[N+][O-]", "enthalpy_of_homolysis_ev": 1.679}

**CSC1CC(=O)N(S)C1**

{"bond": "C-H", "radicals_formed": "CSC1[CH]C(=O)N(S)C1 + [H]", "enthalpy_of_homolysis_ev": 4.130}
{"bond": "C-H", "radicals_formed": "[CH2]SC1CC(=O)N(S)C1 + [H]", "enthalpy_of_homolysis_ev": 4.079}
{"bond": "C-H", "radicals_formed": "CSC1[CH]N(S)C(=O)C1 + [H]", "enthalpy_of_homolysis_ev": 4.054}
{"bond": "C-H", "radicals_formed": "CS[C]1CC(=O)N(S)C1 + [H]", "enthalpy_of_homolysis_ev": 3.980}
{"bond": "S-H", "radicals_formed": "CSC1CC(=O)N([S])C1 + [H]", "enthalpy_of_homolysis_ev": 3.251}
{"bond": "C-S", "radicals_formed": "[CH3] + O=C1CC([S])CN1S", "enthalpy_of_homolysis_ev": 3.234}
{"bond": "C-S", "radicals_formed": "C[S] + O=C1C[CH]CN1S", "enthalpy_of_homolysis_ev": 3.071}
{"bond": "N-S", "radicals_formed": "CSC1C[N]C(=O)C1 + [SH]", "enthalpy_of_homolysis_ev": 3.058}

**COC(C)CCC#N**

{"bond": "C-C", "radicals_formed": "[CH2]CC(C)OC + [C]#N", "enthalpy_of_homolysis_ev": 5.313}
{"bond": "C-H", "radicals_formed": "[CH2]C(CCC#N)OC + [H]", "enthalpy_of_homolysis_ev": 4.428}
{"bond": "C-H", "radicals_formed": "COC(C)[CH]CC#N + [H]", "enthalpy_of_homolysis_ev": 4.407}
{"bond": "C-H", "radicals_formed": "[CH2]OC(C)CCC#N + [H]", "enthalpy_of_homolysis_ev": 4.158}
{"bond": "C-H", "radicals_formed": "CO[C](C)CCC#N + [H]", "enthalpy_of_homolysis_ev": 4.151}
{"bond": "C-H", "radicals_formed": "COC(C)C[CH]C#N + [H]", "enthalpy_of_homolysis_ev": 4.062}
{"bond": "C-C", "radicals_formed": "C[CH]OC + [CH2]CC#N", "enthalpy_of_homolysis_ev": 3.820}
{"bond": "C-O", "radicals_formed": "C[O] + C[CH]CCC#N", "enthalpy_of_homolysis_ev": 3.799}
{"bond": "C-C", "radicals_formed": "CO[CH]CCC#N + [CH3]", "enthalpy_of_homolysis_ev": 3.762}
{"bond": "C-C", "radicals_formed": "[CH2]C(C)OC + [CH2]C#N", "enthalpy_of_homolysis_ev": 3.725}
{"bond": "C-O", "radicals_formed": "[CH3] + CC([O])CCC#N", "enthalpy_of_homolysis_ev": 3.669}

**O=C(O)C1CCC1**

{"bond": "O-H", "radicals_formed": "[O]C(=O)C1CCC1 + [H]", "enthalpy_of_homolysis_ev": 4.737}
{"bond": "C-O", "radicals_formed": "O=[C]C1CCC1 + [OH]", "enthalpy_of_homolysis_ev": 4.725}
{"bond": "C-H", "radicals_formed": "O=C(O)C1[CH]CC1 + [H]", "enthalpy_of_homolysis_ev": 4.361}
{"bond": "C-H", "radicals_formed": "O=C(O)C1C[CH]C1 + [H]", "enthalpy_of_homolysis_ev": 4.349}
{"bond": "C-C", "radicals_formed": "O=[C]O + [CH]1CCC1", "enthalpy_of_homolysis_ev": 4.056}
{"bond": "C-H", "radicals_formed": "O=C(O)[C]1CCC1 + [H]", "enthalpy_of_homolysis_ev": 4.023}